## Geometry and vibrations, calculated (isolated molecules, Å, at the energy minimum)

### O=C(C/C(=N/O)c1c[nH]nn1)c1ncc[nH]1, C8H8N6O2

24
O=C(C/C(=N/O)c1c[nH]nn1)c1ncc[nH]1 C8H8N6O2
O 0.03 1.02 1.41
C -0.75 0.44 0.68
C -0.65 -1.03 0.36
C 0.74 -1.55 0.59
N 0.86 -2.42 1.53
O 2.19 -2.86 1.66
C 1.80 -1.04 -0.26
C 3.16 -1.25 -0.30
N 3.57 -0.46 -1.31
N 2.55 0.20 -1.88
N 1.48 -0.14 -1.25
C -1.89 1.16 0.10
N -2.84 0.67 -0.67
C -3.65 1.74 -0.95
C -3.18 2.88 -0.35
N -2.05 2.49 0.32
H -1.34 -1.57 1.01
H -0.97 -1.19 -0.67
H 2.12 -3.48 2.39
H 3.81 -1.85 0.29
H 4.50 -0.32 -1.66
H -4.53 1.63 -1.57
H -3.53 3.89 -0.34
H -1.42 3.05 0.87

Vibrational wavenumbers, cm⁻¹: 17, 47, 59, 82, 104, 151, 176, 202, 226, 273, 320, 321, 388, 422, 512, 531, 578, 588, 604, 622, 667, 669, 699, 720, 738, 772, 826, 846, 882, 924, 926, 967, 985, 992, 1013, 1053, 1060, 1100, 1132, 1141, 1170, 1184, 1212, 1280, 1300, 1304, 1355, 1372, 1408, 1435, 1447, 1472, 1492, 1493, 1571, 1592, 1702, 1738, 3072, 3127, 3262, 3287, 3328, 3655, 3668, 3843
Zero-point energy: 461.2 kJ/mol
Entropy at 298.15 K (vibrations below 60 cm^-1 counted as 60): 489.7 J/(mol K)
Rotational constants (GHz): 1.047, 0.314, 0.269

### CN(/C=C/c1ccco1)CS(C)(=O)=O, C9H13NO3S

27
CN(/C=C/c1ccco1)CS(C)(=O)=O C9H13NO3S
C 0.85 -0.42 -2.46
N 0.33 -1.09 -1.29
C -0.48 -0.39 -0.43
C -0.88 0.89 -0.58
C -1.78 1.54 0.35
C -2.32 2.79 0.38
C -3.14 2.85 1.55
C -3.04 1.64 2.14
O -2.21 0.82 1.43
C 1.02 -2.23 -0.79
S 2.61 -1.87 0.01
C 2.18 -0.87 1.40
O 3.38 -1.07 -0.89
O 3.12 -3.13 0.49
H 0.02 -0.02 -3.05
H 1.41 -1.13 -3.06
H 1.53 0.40 -2.20
H -0.83 -0.96 0.43
H -0.54 1.50 -1.40
H -2.15 3.56 -0.35
H -3.72 3.68 1.90
H -3.46 1.21 3.03
H 0.42 -2.76 -0.06
H 1.31 -2.91 -1.59
H 3.12 -0.67 1.91
H 1.72 0.05 1.06
H 1.52 -1.42 2.06

Vibrational wavenumbers, cm⁻¹: 30, 41, 43, 103, 106, 142, 197, 214, 222, 242, 259, 281, 314, 344, 361, 402, 452, 487, 514, 558, 602, 678, 681, 733, 778, 784, 790, 824, 872, 893, 898, 929, 947, 962, 970, 991, 1030, 1101, 1114, 1152, 1165, 1182, 1201, 1225, 1266, 1292, 1315, 1333, 1354, 1373, 1381, 1410, 1424, 1445, 1461, 1462, 1472, 1490, 1518, 1547, 1617, 1710, 3024, 3056, 3058, 3093, 3125, 3149, 3165, 3173, 3179, 3210, 3258, 3269, 3294
Zero-point energy: 566.7 kJ/mol
Entropy at 298.15 K (vibrations below 60 cm^-1 counted as 60): 500.6 J/(mol K)
Rotational constants (GHz): 1.422, 0.276, 0.253

### CN(/C=C\c1ccco1)CS(C)(=O)=O, C9H13NO3S

27
CN(/C=C\c1ccco1)CS(C)(=O)=O C9H13NO3S
C 0.46 -1.79 0.20
N 0.18 -1.06 -1.02
C 0.88 0.06 -1.41
C 1.59 0.93 -0.65
C 1.60 1.05 0.79
C 2.54 1.48 1.68
C 1.93 1.47 2.97
C 0.66 1.05 2.78
O 0.43 0.79 1.46
C -0.93 -1.46 -1.81
S -2.53 -0.90 -1.16
C -2.31 0.84 -0.97
O -2.69 -1.47 0.15
O -3.51 -1.15 -2.18
H 0.36 -2.86 -0.01
H -0.21 -1.53 1.01
H 1.49 -1.58 0.50
H 0.86 0.23 -2.48
H 2.20 1.64 -1.19
H 3.55 1.75 1.43
H 2.37 1.74 3.91
H -0.18 0.88 3.44
H -0.86 -1.08 -2.83
H -1.04 -2.55 -1.83
H -2.07 1.28 -1.94
H -3.27 1.21 -0.61
H -1.52 1.03 -0.24

Vibrational wavenumbers, cm⁻¹: 33, 38, 49, 81, 112, 152, 196, 223, 239, 243, 255, 276, 290, 340, 387, 425, 460, 505, 529, 605, 641, 674, 683, 733, 742, 775, 792, 816, 877, 886, 899, 928, 935, 946, 973, 991, 1031, 1095, 1103, 1154, 1164, 1172, 1185, 1235, 1243, 1288, 1303, 1324, 1355, 1372, 1417, 1426, 1442, 1447, 1458, 1465, 1473, 1494, 1522, 1547, 1612, 1701, 3040, 3041, 3057, 3116, 3117, 3140, 3144, 3164, 3174, 3197, 3257, 3268, 3292
Zero-point energy: 566.8 kJ/mol
Entropy at 298.15 K (vibrations below 60 cm^-1 counted as 60): 498.0 J/(mol K)
Rotational constants (GHz): 1.330, 0.362, 0.336

### NC(=O)N[C@@H](S)C(=O)O, C3H6N2O3S

15
NC(=O)N[C@@H](S)C(=O)O C3H6N2O3S
N 0.07 -0.26 2.88
C 0.32 -0.71 1.61
O 1.05 -1.64 1.36
N -0.34 0.02 0.63
C -0.03 -0.23 -0.74
S -1.43 -1.14 -1.50
C 0.16 1.08 -1.46
O -0.12 2.15 -1.00
O 0.66 0.90 -2.69
H 0.37 -0.91 3.60
H -0.81 0.19 3.06
H -0.63 0.96 0.84
H 0.86 -0.85 -0.80
H -0.85 -1.33 -2.69
H 0.72 1.78 -3.10

Vibrational wavenumbers, cm⁻¹: 42, 76, 84, 153, 186, 220, 302, 337, 375, 401, 478, 528, 552, 562, 624, 671, 700, 775, 820, 891, 966, 1023, 1115, 1172, 1203, 1256, 1288, 1356, 1418, 1546, 1639, 1788, 1816, 2704, 3118, 3592, 3599, 3712, 3772
Zero-point energy: 280.3 kJ/mol
Entropy at 298.15 K (vibrations below 60 cm^-1 counted as 60): 414.3 J/(mol K)
Rotational constants (GHz): 2.012, 0.909, 0.749

### CCO[C@@]12CC[C@]1(C(=O)Nc1cccc(C=O)c1)N[C@H](F)N2, C15H18FN3O3

40
CCO[C@@]12CC[C@]1(C(=O)Nc1cccc(C=O)c1)N[C@H](F)N2 C15H18FN3O3
C 2.43 -0.23 -2.03
C 0.98 -0.54 -2.29
O 0.26 0.69 -2.18
C -1.13 0.63 -2.13
C -1.93 -0.55 -2.73
C -2.93 -0.41 -1.56
C -1.89 0.43 -0.78
C -1.09 -0.37 0.23
O -1.07 -1.59 0.20
N -0.37 0.41 1.08
C 0.58 0.01 2.03
C 1.16 1.03 2.80
C 2.11 0.74 3.76
C 2.51 -0.58 3.96
C 1.93 -1.59 3.19
C 2.38 -2.98 3.41
O 1.97 -3.94 2.78
C 0.97 -1.31 2.22
N -2.19 1.78 -0.34
C -2.32 2.59 -1.52
F -3.69 2.71 -1.85
N -1.62 1.92 -2.55
H 3.03 -1.13 -2.14
H 2.56 0.15 -1.02
H 2.79 0.52 -2.73
H 0.84 -0.96 -3.29
H 0.61 -1.27 -1.56
H -1.39 -1.49 -2.66
H -2.29 -0.40 -3.74
H -3.22 -1.34 -1.08
H -3.80 0.18 -1.82
H -0.53 1.40 0.96
H 0.85 2.06 2.64
H 2.54 1.53 4.35
H 3.25 -0.83 4.71
H 3.13 -3.11 4.21
H 0.54 -2.11 1.65
H -3.02 1.85 0.23
H -2.00 3.62 -1.37
H -0.92 2.47 -3.02

Vibrational wavenumbers, cm⁻¹: 13, 16, 47, 52, 72, 83, 110, 116, 131, 148, 164, 183, 224, 238, 254, 270, 287, 300, 323, 349, 363, 390, 427, 444, 448, 471, 493, 517, 565, 572, 589, 647, 657, 684, 695, 707, 737, 768, 774, 798, 814, 833, 849, 868, 909, 913, 934, 944, 958, 959, 990, 992, 1003, 1014, 1020, 1040, 1071, 1091, 1114, 1116, 1133, 1147, 1170, 1174, 1185, 1195, 1209, 1218, 1228, 1262, 1271, 1285, 1296, 1296, 1317, 1324, 1358, 1367, 1378, 1405, 1420, 1434, 1457, 1462, 1467, 1482, 1490, 1493, 1508, 1513, 1542, 1579, 1642, 1651, 1742, 1760, 2925, 3032, 3047, 3093, 3094, 3101, 3108, 3129, 3134, 3158, 3171, 3174, 3180, 3206, 3247, 3544, 3561, 3621
Zero-point energy: 849.0 kJ/mol
Entropy at 298.15 K (vibrations below 60 cm^-1 counted as 60): 612.5 J/(mol K)
Rotational constants (GHz): 0.521, 0.164, 0.153